Conformers of C=CC[C@H](C=C)OC/C=C/Cl, computed (isolated molecules, atoms numbered as in the SMILES, hydrogens last, ±0.1 kcal/mol):

conformer: shape, energy above the lowest (kcal/mol)
- 1: C1-C2-C3-C4 119°; C2-C3-C4-C5 -174°; C3-C4-C5-C6 -110°; C3-C4-O7-C8 -156°; C4-O7-C8-C9 -171°, 0.00
- 2: C1-C2-C3-C4 -116°; C2-C3-C4-C5 -62°; C3-C4-C5-C6 120°; C3-C4-O7-C8 -167°; C4-O7-C8-C9 177°, 0.43
- 3: C1-C2-C3-C4 -119°; C2-C3-C4-C5 -170°; C3-C4-C5-C6 -111°; C3-C4-O7-C8 -152°; C4-O7-C8-C9 75°, 0.48
- 4: C1-C2-C3-C4 -117°; C2-C3-C4-C5 -63°; C3-C4-C5-C6 119°; C3-C4-O7-C8 -167°; C4-O7-C8-C9 -176°, 0.52
- 5: C1-C2-C3-C4 -120°; C2-C3-C4-C5 62°; C3-C4-C5-C6 121°; C3-C4-O7-C8 -167°; C4-O7-C8-C9 -177°, 0.58